# Conformers, calculated (gas phase, atoms numbered as in the SMILES, hydrogens last, machine-learned potential, ±0.1 kcal/mol)

## CO[P@@](C)(=O)OCP(C)C

{"conformer": "1", "shape": "C1-O2-P3-C4 -170°; O2-P3-O6-C7 -161°; P3-O6-C7-P8 149°; O6-C7-P8-C9 49°", "delta_e_kcal_per_mol": 0.00}
{"conformer": "2", "shape": "C1-O2-P3-C4 -98°; O2-P3-O6-C7 -75°; P3-O6-C7-P8 178°; O6-C7-P8-C9 49°", "delta_e_kcal_per_mol": 0.28}
{"conformer": "3", "shape": "C1-O2-P3-C4 -170°; O2-P3-O6-C7 -120°; P3-O6-C7-P8 109°; O6-C7-P8-C9 174°", "delta_e_kcal_per_mol": 0.75}
{"conformer": "4", "shape": "C1-O2-P3-C4 -167°; O2-P3-O6-C7 49°; P3-O6-C7-P8 -157°; O6-C7-P8-C9 -50°", "delta_e_kcal_per_mol": 1.23}
{"conformer": "5", "shape": "C1-O2-P3-C4 -168°; O2-P3-O6-C7 42°; P3-O6-C7-P8 155°; O6-C7-P8-C9 49°", "delta_e_kcal_per_mol": 1.86}

## CO[P@@](C)(=O)OCS(C)(=O)=O

{"conformer": "1", "shape": "C1-O2-P3-C4 -178°; O2-P3-O6-C7 -142°; P3-O6-C7-S8 92°; O6-C7-S8-C9 -94°", "delta_e_kcal_per_mol": 0.00}
{"conformer": "2", "shape": "C1-O2-P3-C4 -176°; O2-P3-O6-C7 -132°; P3-O6-C7-S8 -73°; O6-C7-S8-C9 105°", "delta_e_kcal_per_mol": 0.21}
{"conformer": "3", "shape": "C1-O2-P3-C4 -98°; O2-P3-O6-C7 -76°; P3-O6-C7-S8 -114°; O6-C7-S8-C9 66°", "delta_e_kcal_per_mol": 1.78}
{"conformer": "4", "shape": "C1-O2-P3-C4 -164°; O2-P3-O6-C7 42°; P3-O6-C7-S8 -126°; O6-C7-S8-C9 -55°", "delta_e_kcal_per_mol": 2.35}
{"conformer": "5", "shape": "C1-O2-P3-C4 -167°; O2-P3-O6-C7 44°; P3-O6-C7-S8 114°; O6-C7-S8-C9 57°", "delta_e_kcal_per_mol": 2.68}

## CO[P@@](C)(=O)OCc1cccs1

{"conformer": "1", "shape": "C1-O2-P3-C4 -173°; O2-P3-O6-C7 -117°; P3-O6-C7-C8 78°; O6-C7-C8-C9 -99°", "delta_e_kcal_per_mol": 0.00}
{"conformer": "2", "shape": "C1-O2-P3-C4 -175°; O2-P3-O6-C7 -156°; P3-O6-C7-C8 -69°; O6-C7-C8-C9 100°", "delta_e_kcal_per_mol": 0.15}
{"conformer": "3", "shape": "C1-O2-P3-C4 -88°; O2-P3-O6-C7 -151°; P3-O6-C7-C8 -70°; O6-C7-C8-C9 100°", "delta_e_kcal_per_mol": 2.33}
{"conformer": "4", "shape": "C1-O2-P3-C4 -94°; O2-P3-O6-C7 -86°; P3-O6-C7-C8 -100°; O6-C7-C8-C9 78°", "delta_e_kcal_per_mol": 2.49}
{"conformer": "5", "shape": "C1-O2-P3-C4 62°; O2-P3-O6-C7 -151°; P3-O6-C7-C8 -70°; O6-C7-C8-C9 101°", "delta_e_kcal_per_mol": 2.99}